Bonds broken and formed, computed (gas phase, 298.15 K, bond dissociation enthalpies in kJ/mol, ±2 kJ/mol)

CC(C)CCCCC=O + chloromethane, CCl -> acetaldehyde, CC=O + CC(C)CCCCCl
Broken: C-C in CC(C)CCCCC=O 350.4, C-Cl in chloromethane, CCl 349.7
Formed: C-C in acetaldehyde, CC=O 353.0, C-Cl in CC(C)CCCCCl 356.2
ΔH = 700.1 - 709.2 = -9.1 kJ/mol